## Calculated tautomers (gas phase, 298.15 K, machine-learned potential, ±3 kJ/mol)

tautomer A: tautomer B | ΔH (A to B) (kJ/mol) | ΔG (A to B) (kJ/mol)
O=C(C=CO)Cc1cccs1: O=CC=C(O)Cc1cccs1 | 5.0 | 5.6
O=C(C=CO)Cc1cccs1: O=CCC(O)=Cc1cccs1 | 39.3 | 36.7
O=C(C=CO)Cc1cccs1: O=CCC(=O)Cc1cccs1 | 14.6 | 10.0
O=C(C=CO)Cc1cccs1: OC=CC(O)=Cc1cccs1 | 44.7 | 44.9
CC(C)(C)CNC(=O)C(N)c1cccs1: CC(C)(C)CNC(O)=C(N)c1cccs1 | 88.4 | 89.0
CC(C)(C)CNC(=O)C(N)c1cccs1: CC(C)(C)CN=C(O)C(N)c1cccs1 | 60.9 | 61.1
CC(C)(C)CNC(=O)C(N)c1cccs1: CC(C)(C)CNC(O)C(=N)c1cccs1 | 84.8 | 84.5
CS(=O)(=O)CC(N)=S: CS(=O)(=O)C=C(N)S | 50.4 | 49.1
CS(=O)(=O)CC(N)=S: CS(=O)(=O)CC(=N)S | 43.8 | 42.8
O=C(Cc1ccccc1)C(O)[N+](=O)[O-]: O=C(Cc1ccccc1)C(O)=[N+]([O-])O | 20.7 | 24.1
O=C(Cc1ccccc1)C(O)[N+](=O)[O-]: O=[N+]([O-])C(O)C(O)=Cc1ccccc1 | 32.5 | 31.6
O=C(Cc1ccccc1)C(O)[N+](=O)[O-]: [O-][N+](O)=C(O)C(O)=Cc1ccccc1 | 53.1 | 53.6
O=C(Cc1ccccc1)C(O)[N+](=O)[O-]: O=[N+]([O-])C(O)=C(O)Cc1ccccc1 | 17.1 | 20.3
COc1ccc(CC(=O)C(=O)CC(N)=O)cc1: COc1ccc(CC(=O)C(O)=CC(N)=O)cc1 | -14.9 | -13.0
COc1ccc(CC(=O)C(=O)CC(N)=O)cc1: COc1ccc(CC(=O)C(=O)C=C(N)O)cc1 | 3.3 | 4.0
COc1ccc(CC(=O)C(=O)CC(N)=O)cc1: COc1ccc(C=C(O)C(=O)CC(=N)O)cc1 | 44.4 | 47.0
COc1ccc(CC(=O)C(=O)CC(N)=O)cc1: COc1ccc(CC(=O)C(=O)CC(=N)O)cc1 | 51.1 | 51.8
Nc1ccc(COC(=S)CC(F)F)cc1: Nc1ccc(COC(S)=CC(F)F)cc1 | 58.7 | 56.3
CNc1ccnc2ncnnc12: CN=c1cc[nH]c2ncnnc12 | 49.9 | 50.7
CNc1ccnc2ncnnc12: CN=c1ccnc2[nH]cnnc1-2 | 100.7 | 101.6
CNc1ccnc2ncnnc12: CN=c1ccnc2nc[nH]nc1-2 | 98.2 | 97.5
CC(=N)c1ccc(Cl)cc1: C=C(N)c1ccc(Cl)cc1 | 16.2 | 16.9